Calculated positions (Å) and forces (eV/Å, ±0.009), one bond to hydrogen stretched or pressed. Atoms in the order of the SMILES, hydrogens last

| molecule | bond | relaxed length (Å) | length (Å) | force on H, away from its neighbour (eV/Å) | energy above the relaxed shape (eV) |
| --- | --- | --- | --- | --- | --- |
| C=CCC/C(=N\CC1CC1)OC | C7–H20 | 1.094 | 0.963 | 6.198 | 0.357 |
| C[Si](C)(C)[C@@H](Br)CCc1ccccc1 | C5–H24 | 1.092 | 0.960 | 6.377 | 0.369 |
| C=CC(=O)OCC(=O)O | C6–H14 | 1.088 | 1.413 | -4.551 | 1.003 |
| CC(=O)C[C@@H](CCCO)N=O | C1–H14 | 1.089 | 0.957 | 6.453 | 0.372 |
| C=C[C@@H](N/C=C\C(=C)C)OC(C)=O | C9–H25 | 1.091 | 1.419 | -4.381 | 0.972 |
| C=C[C@@H](C#CC)O/C=C/S(C)(=O)=O | C1–H14 | 1.080 | 0.993 | 4.003 | 0.161 |

C=CCC/C(=N\CC1CC1)OC:

| atom | x (Å) | y (Å) | z (Å) | Fx (eV/Å) | Fy (eV/Å) | Fz (eV/Å) |
| --- | --- | --- | --- | --- | --- | --- |
| C1 | -0.285 | 1.503 | -2.694 | -0.004 | -0.013 | 0.005 |
| C2 | -1.407 | 1.328 | -1.999 | 0.002 | -0.015 | -0.008 |
| C3 | -2.160 | 0.036 | -1.929 | -0.008 | -0.002 | 0.003 |
| C4 | -2.066 | -0.615 | -0.540 | -0.021 | 0.026 | 0.016 |
| C5 | -0.657 | -1.021 | -0.218 | 0.044 | 0.008 | 0.027 |
| N6 | 0.157 | -0.529 | 0.615 | 0.022 | -0.117 | -0.011 |
| C7 | -0.254 | 0.608 | 1.424 | 1.691 | -4.431 | 3.486 |
| C8 | 0.882 | 1.084 | 2.296 | 0.057 | -0.074 | 0.101 |
| C9 | 1.848 | 0.103 | 2.888 | 0.002 | 0.049 | 0.026 |
| C10 | 2.293 | 1.036 | 1.793 | -0.001 | 0.003 | -0.021 |
| O11 | -0.291 | -2.063 | -1.000 | 0.023 | -0.015 | -0.024 |
| C12 | 1.053 | -2.509 | -0.838 | -0.009 | 0.029 | -0.013 |
| H13 | 0.238 | 2.447 | -2.695 | 0.010 | 0.017 | -0.004 |
| H14 | 0.138 | 0.696 | -3.279 | 0.001 | 0.000 | -0.003 |
| H15 | -1.802 | 2.154 | -1.416 | -0.003 | 0.003 | 0.011 |
| H16 | -3.214 | 0.208 | -2.155 | 0.010 | 0.001 | 0.002 |
| H17 | -1.771 | -0.659 | -2.673 | -0.002 | 0.006 | 0.002 |
| H18 | -2.687 | -1.509 | -0.521 | -0.013 | -0.013 | 0.003 |
| H19 | -2.436 | 0.069 | 0.223 | 0.003 | -0.004 | -0.011 |
| H20 | -0.540 | 1.335 | 0.861 | -1.826 | 4.660 | -3.656 |
| H21 | -1.100 | 0.334 | 2.064 | 0.032 | -0.075 | 0.070 |
| H22 | 0.625 | 1.934 | 2.915 | 0.000 | -0.001 | 0.002 |
| H23 | 1.717 | -0.933 | 2.616 | -0.007 | -0.007 | -0.008 |
| H24 | 2.206 | 0.287 | 3.890 | 0.002 | -0.010 | -0.010 |
| H25 | 2.954 | 1.850 | 2.051 | -0.005 | -0.005 | 0.003 |
| H26 | 2.443 | 0.598 | 0.818 | 0.008 | -0.004 | -0.002 |
| H27 | 1.172 | -3.330 | -1.536 | -0.001 | -0.009 | -0.005 |
| H28 | 1.751 | -1.705 | -1.066 | -0.007 | -0.009 | 0.009 |
| H29 | 1.228 | -2.841 | 0.182 | -0.003 | -0.002 | 0.010 |

C[Si](C)(C)[C@@H](Br)CCc1ccccc1:

| atom | x (Å) | y (Å) | z (Å) | Fx (eV/Å) | Fy (eV/Å) | Fz (eV/Å) |
| --- | --- | --- | --- | --- | --- | --- |
| C1 | -1.025 | -0.397 | 2.668 | -0.011 | 0.014 | -0.006 |
| Si2 | -1.685 | 0.874 | 1.464 | 0.015 | 0.069 | 0.062 |
| C3 | -1.628 | 2.575 | 2.224 | 0.007 | 0.012 | 0.004 |
| C4 | -3.418 | 0.420 | 0.956 | -0.017 | 0.008 | -0.024 |
| C5 | -0.556 | 0.824 | -0.052 | 0.470 | 5.506 | 2.737 |
| Br6 | -1.292 | 2.059 | -1.405 | -0.008 | 0.005 | 0.014 |
| C7 | 0.902 | 1.162 | 0.217 | -0.008 | 0.108 | 0.064 |
| C8 | 1.837 | 0.983 | -0.984 | -0.005 | 0.020 | 0.004 |
| C9 | 1.838 | -0.430 | -1.499 | -0.029 | 0.007 | -0.005 |
| C10 | 1.085 | -0.786 | -2.617 | -0.001 | 0.000 | 0.009 |
| C11 | 1.048 | -2.105 | -3.060 | -0.007 | -0.006 | -0.025 |
| C12 | 1.767 | -3.086 | -2.390 | 0.014 | -0.022 | 0.029 |
| C13 | 2.523 | -2.743 | -1.272 | -0.014 | -0.012 | -0.030 |
| C14 | 2.554 | -1.425 | -0.833 | 0.030 | -0.012 | 0.033 |
| H15 | -1.686 | -0.479 | 3.533 | 0.005 | -0.002 | -0.003 |
| H16 | -0.962 | -1.383 | 2.205 | 0.004 | -0.011 | 0.003 |
| H17 | -0.033 | -0.132 | 3.035 | -0.003 | -0.003 | 0.000 |
| H18 | -1.921 | 3.336 | 1.500 | -0.004 | -0.008 | 0.007 |
| H19 | -0.627 | 2.819 | 2.583 | -0.010 | -0.006 | -0.007 |
| H20 | -2.309 | 2.638 | 3.075 | 0.001 | 0.000 | 0.000 |
| H21 | -4.065 | 0.343 | 1.831 | 0.004 | -0.002 | -0.001 |
| H22 | -3.841 | 1.167 | 0.285 | 0.008 | -0.011 | 0.008 |
| H23 | -3.436 | -0.542 | 0.441 | -0.003 | -0.001 | 0.006 |
| H24 | -0.621 | -0.033 | -0.480 | -0.460 | -5.665 | -2.893 |
| H25 | 0.978 | 2.185 | 0.589 | 0.026 | -0.005 | 0.011 |
| H26 | 1.239 | 0.500 | 1.022 | 0.012 | -0.009 | 0.014 |
| H27 | 2.847 | 1.265 | -0.679 | -0.007 | -0.009 | -0.001 |
| H28 | 1.535 | 1.666 | -1.777 | 0.003 | 0.001 | -0.006 |
| H29 | 0.521 | -0.023 | -3.140 | -0.004 | 0.006 | -0.003 |
| H30 | 0.461 | -2.363 | -3.931 | 0.004 | 0.005 | 0.011 |
| H31 | 1.743 | -4.111 | -2.734 | 0.000 | 0.013 | -0.002 |
| H32 | 3.090 | -3.501 | -0.750 | -0.002 | 0.008 | 0.005 |
| H33 | 3.148 | -1.163 | 0.035 | -0.008 | 0.000 | -0.012 |

C=CC(=O)OCC(=O)O:

| atom | x (Å) | y (Å) | z (Å) | Fx (eV/Å) | Fy (eV/Å) | Fz (eV/Å) |
| --- | --- | --- | --- | --- | --- | --- |
| C1 | -0.005 | 2.526 | -1.895 | 0.011 | -0.027 | -0.013 |
| C2 | -0.456 | 1.954 | -0.780 | -0.008 | -0.034 | 0.006 |
| C3 | -0.306 | 0.497 | -0.580 | 0.120 | 0.044 | -0.187 |
| O4 | 0.206 | -0.279 | -1.344 | -0.016 | 0.104 | 0.012 |
| O5 | -0.848 | 0.122 | 0.604 | -0.042 | -0.508 | -0.004 |
| C6 | -0.692 | -1.249 | 0.898 | -1.013 | -1.895 | -2.915 |
| C7 | 0.730 | -1.564 | 1.303 | -0.136 | -0.307 | -0.318 |
| O8 | 1.607 | -0.766 | 1.463 | 0.001 | 0.080 | 0.008 |
| O9 | 0.866 | -2.890 | 1.489 | 0.068 | 0.023 | 0.043 |
| H10 | 0.471 | 1.927 | -2.659 | -0.010 | 0.011 | 0.019 |
| H11 | -0.104 | 3.588 | -2.057 | 0.002 | 0.012 | -0.003 |
| H12 | -0.934 | 2.512 | 0.011 | -0.005 | 0.011 | 0.006 |
| H13 | -1.352 | -1.463 | 1.736 | -0.097 | -0.129 | -0.216 |
| H14 | -1.046 | -2.063 | -0.202 | 1.161 | 2.595 | 3.554 |
| H15 | 1.781 | -3.040 | 1.759 | -0.035 | 0.019 | 0.008 |

CC(=O)C[C@@H](CCCO)N=O:

| atom | x (Å) | y (Å) | z (Å) | Fx (eV/Å) | Fy (eV/Å) | Fz (eV/Å) |
| --- | --- | --- | --- | --- | --- | --- |
| C1 | -1.354 | 1.986 | 2.480 | -2.763 | 0.808 | -5.423 |
| C2 | -0.927 | 0.927 | 1.502 | -0.130 | -0.002 | -0.119 |
| O3 | -1.731 | 0.347 | 0.801 | 0.053 | -0.001 | 0.009 |
| C4 | 0.556 | 0.631 | 1.439 | 0.023 | 0.025 | 0.029 |
| C5 | 0.906 | -0.379 | 0.365 | 0.006 | 0.000 | -0.007 |
| C6 | 0.825 | 0.216 | -1.043 | 0.010 | -0.043 | -0.013 |
| C7 | 0.673 | -0.826 | -2.144 | -0.001 | 0.010 | 0.010 |
| C8 | -0.628 | -1.615 | -2.046 | 0.008 | 0.006 | -0.001 |
| O9 | -1.769 | -0.780 | -1.985 | 0.009 | -0.002 | 0.004 |
| N10 | 2.327 | -0.774 | 0.568 | 0.000 | -0.007 | -0.002 |
| O11 | 2.512 | -1.964 | 0.484 | 0.000 | 0.013 | 0.000 |
| H12 | -2.433 | 1.967 | 2.597 | -0.022 | 0.024 | -0.097 |
| H13 | -1.050 | 2.961 | 2.097 | -0.057 | -0.006 | -0.088 |
| H14 | -0.923 | 1.864 | 3.326 | 2.910 | -0.827 | 5.700 |
| H15 | 0.856 | 0.270 | 2.428 | -0.003 | 0.003 | -0.005 |
| H16 | 1.098 | 1.569 | 1.288 | -0.010 | -0.018 | 0.000 |
| H17 | 0.290 | -1.272 | 0.462 | -0.006 | -0.003 | -0.002 |
| H18 | 1.724 | 0.814 | -1.209 | 0.003 | 0.011 | 0.003 |
| H19 | -0.023 | 0.899 | -1.085 | -0.013 | 0.015 | 0.003 |
| H20 | 1.512 | -1.528 | -2.128 | -0.006 | 0.006 | -0.003 |
| H21 | 0.699 | -0.313 | -3.107 | 0.000 | -0.009 | 0.009 |
| H22 | -0.741 | -2.232 | -2.936 | -0.006 | -0.003 | -0.010 |
| H23 | -0.603 | -2.293 | -1.189 | -0.001 | 0.001 | 0.004 |
| H24 | -1.857 | -0.459 | -1.081 | -0.003 | 0.000 | -0.001 |

C=C[C@@H](N/C=C\C(=C)C)OC(C)=O:

| atom | x (Å) | y (Å) | z (Å) | Fx (eV/Å) | Fy (eV/Å) | Fz (eV/Å) |
| --- | --- | --- | --- | --- | --- | --- |
| C1 | -1.648 | -3.110 | -0.955 | -0.001 | 0.058 | -0.013 |
| C2 | -1.623 | -1.976 | -1.651 | 0.014 | -0.038 | -0.002 |
| C3 | -1.439 | -0.619 | -1.041 | -0.006 | -0.032 | -0.014 |
| N4 | -0.817 | -0.621 | 0.240 | 0.007 | 0.011 | -0.079 |
| C5 | 0.509 | -1.046 | 0.321 | -0.053 | 0.020 | 0.028 |
| C6 | 1.462 | -0.664 | 1.193 | 0.030 | -0.002 | -0.014 |
| C7 | 1.429 | 0.334 | 2.259 | -0.339 | -0.154 | 0.021 |
| C8 | 2.512 | 0.494 | 3.037 | -0.047 | 0.072 | 0.069 |
| C9 | 0.210 | 1.187 | 2.483 | -2.595 | -2.018 | 0.856 |
| O10 | -0.682 | 0.140 | -2.036 | -0.005 | 0.000 | 0.009 |
| C11 | -0.622 | 1.463 | -1.803 | -0.005 | 0.008 | -0.025 |
| C12 | 0.245 | 2.155 | -2.810 | 0.012 | 0.008 | 0.043 |
| O13 | -1.191 | 2.004 | -0.886 | 0.006 | 0.006 | 0.011 |
| H14 | -1.828 | -4.054 | -1.446 | -0.002 | -0.020 | -0.011 |
| H15 | -1.493 | -3.112 | 0.114 | -0.001 | -0.003 | 0.009 |
| H16 | -1.782 | -1.977 | -2.721 | -0.002 | 0.002 | 0.014 |
| H17 | -2.400 | -0.117 | -0.934 | 0.009 | 0.001 | 0.005 |
| H18 | -1.016 | 0.230 | 0.737 | 0.002 | -0.019 | 0.065 |
| H19 | 0.758 | -1.808 | -0.402 | 0.008 | -0.017 | -0.015 |
| H20 | 2.404 | -1.189 | 1.091 | -0.012 | 0.013 | -0.003 |
| H21 | 2.528 | 1.227 | 3.832 | -0.004 | -0.019 | 0.014 |
| H22 | 3.399 | -0.107 | 2.892 | 0.018 | 0.015 | -0.031 |
| H23 | -0.036 | 1.773 | 1.595 | -0.277 | -0.186 | 0.036 |
| H24 | 0.382 | 1.883 | 3.302 | -0.224 | -0.174 | 0.086 |
| H25 | -0.918 | 0.395 | 2.819 | 3.468 | 2.476 | -1.020 |
| H26 | 1.279 | 1.858 | -2.643 | 0.005 | 0.000 | -0.001 |
| H27 | 0.147 | 3.228 | -2.693 | 0.001 | -0.001 | -0.004 |
| H28 | -0.029 | 1.850 | -3.816 | -0.011 | -0.009 | -0.031 |

C=C[C@@H](C#CC)O/C=C/S(C)(=O)=O:

| atom | x (Å) | y (Å) | z (Å) | Fx (eV/Å) | Fy (eV/Å) | Fz (eV/Å) |
| --- | --- | --- | --- | --- | --- | --- |
| C1 | -3.144 | -0.801 | 2.389 | -0.933 | -3.630 | -0.909 |
| C2 | -2.533 | -1.443 | 1.399 | -0.018 | -0.059 | -0.029 |
| C3 | -1.465 | -0.850 | 0.525 | -0.022 | -0.020 | 0.028 |
| C4 | -1.021 | 0.480 | 0.940 | -0.010 | -0.013 | 0.002 |
| C5 | -0.648 | 1.574 | 1.281 | 0.011 | 0.037 | 0.012 |
| C6 | -0.190 | 2.897 | 1.695 | 0.007 | -0.033 | -0.044 |
| O7 | -0.378 | -1.795 | 0.544 | 0.010 | 0.013 | -0.019 |
| C8 | 0.561 | -1.664 | -0.400 | -0.025 | -0.005 | 0.016 |
| C9 | 0.641 | -0.723 | -1.350 | -0.002 | 0.025 | -0.002 |
| S10 | 1.922 | -0.844 | -2.519 | 0.022 | -0.053 | -0.022 |
| C11 | 2.997 | 0.496 | -2.107 | 0.000 | 0.001 | 0.029 |
| O12 | 1.369 | -0.562 | -3.811 | 0.002 | 0.002 | 0.009 |
| O13 | 2.643 | -2.065 | -2.290 | -0.024 | 0.043 | -0.005 |
| H14 | -2.903 | 0.133 | 2.624 | 0.965 | 3.765 | 0.956 |
| H15 | -3.921 | -1.285 | 2.961 | 0.009 | -0.044 | -0.033 |
| H16 | -2.796 | -2.461 | 1.146 | 0.005 | -0.021 | -0.015 |
| H17 | -1.835 | -0.804 | -0.505 | 0.001 | 0.001 | 0.003 |
| H18 | 0.021 | 2.913 | 2.761 | 0.005 | 0.003 | 0.036 |
| H19 | 0.720 | 3.169 | 1.163 | -0.013 | -0.002 | 0.006 |
| H20 | -0.948 | 3.647 | 1.482 | -0.009 | 0.013 | -0.001 |
| H21 | 1.300 | -2.450 | -0.346 | 0.015 | -0.015 | 0.003 |
| H22 | -0.038 | 0.104 | -1.479 | 0.002 | -0.007 | 0.002 |
| H23 | 3.411 | 0.327 | -1.117 | -0.002 | 0.003 | -0.014 |
| H24 | 2.434 | 1.425 | -2.148 | 0.001 | 0.001 | -0.006 |
| H25 | 3.781 | 0.498 | -2.861 | 0.005 | -0.003 | -0.001 |